**Bond dissociation enthalpy by substituent, computed (gas phase, 298.15 K, ±1.9 kJ/mol)**

substituent: molecule; product; bond dissociation enthalpy (kJ/mol)
methylsulfonyl: CS(=O)(=O)CSCCl; CS(=O)(=O)CS[CH]Cl + [H]; 397.2
methyl: CCSCCl; CCS[CH]Cl + [H]; 384.5
dimethylamino: CN(C)CSCCl; CN(C)CS[CH]Cl + [H]; 393.7
fluoro: FCSCCl; FCS[CH]Cl + [H]; 394.2
methoxycarbonyl: COC(=O)CSCCl; COC(=O)CS[CH]Cl + [H]; 393.6